Calculated conformers (isolated molecules, atoms numbered as in the SMILES, hydrogens last, from a machine-learned potential, ±0.1 kcal/mol)

Nc1ccc(/C=C\C=C/CC(=O)O)cc1

{"conformer": "1", "shape": "H16-N1-C2-C3 -25°; C4-C5-C6-C7 -37°; C6-C7-C8-C9 171°; C8-C9-C10-C11 -149°; C9-C10-C11-O12 -10°", "energy_above_the_lowest_kcal_per_mol": 0.00}
{"conformer": "2", "shape": "H16-N1-C2-C3 158°; C4-C5-C6-C7 -36°; C6-C7-C8-C9 169°; C8-C9-C10-C11 -143°; C9-C10-C11-O12 -13°", "energy_above_the_lowest_kcal_per_mol": 0.03}
{"conformer": "3", "shape": "H16-N1-C2-C3 -26°; C4-C5-C6-C7 -36°; C6-C7-C8-C9 171°; C8-C9-C10-C11 153°; C9-C10-C11-O12 10°", "energy_above_the_lowest_kcal_per_mol": 0.10}
{"conformer": "4", "shape": "H16-N1-C2-C3 156°; C4-C5-C6-C7 -144°; C6-C7-C8-C9 -175°; C8-C9-C10-C11 91°; C9-C10-C11-O12 -111°", "energy_above_the_lowest_kcal_per_mol": 0.59}
{"conformer": "5", "shape": "H16-N1-C2-C3 26°; C4-C5-C6-C7 -29°; C6-C7-C8-C9 -54°; C8-C9-C10-C11 122°; C9-C10-C11-O12 18°", "energy_above_the_lowest_kcal_per_mol": 0.95}

Nc1ccc(/C=C\C=C\CC(=O)O)cc1

{"conformer": "1", "shape": "H16-N1-C2-C3 -157°; C4-C5-C6-C7 144°; C6-C7-C8-C9 175°; C8-C9-C10-C11 -129°; C9-C10-C11-O12 -12°", "energy_above_the_lowest_kcal_per_mol": 0.00}
{"conformer": "2", "shape": "H16-N1-C2-C3 27°; C4-C5-C6-C7 -142°; C6-C7-C8-C9 -177°; C8-C9-C10-C11 -132°; C9-C10-C11-O12 -12°", "energy_above_the_lowest_kcal_per_mol": 0.01}
{"conformer": "3", "shape": "H16-N1-C2-C3 -27°; C4-C5-C6-C7 144°; C6-C7-C8-C9 175°; C8-C9-C10-C11 -116°; C9-C10-C11-O12 122°", "energy_above_the_lowest_kcal_per_mol": 0.25}
{"conformer": "4", "shape": "H16-N1-C2-C3 156°; C4-C5-C6-C7 144°; C6-C7-C8-C9 172°; C8-C9-C10-C11 3°; C9-C10-C11-O12 -102°", "energy_above_the_lowest_kcal_per_mol": 1.16}
{"conformer": "5", "shape": "H16-N1-C2-C3 -27°; C4-C5-C6-C7 -148°; C6-C7-C8-C9 -165°; C8-C9-C10-C11 -61°; C9-C10-C11-O12 16°", "energy_above_the_lowest_kcal_per_mol": 1.26}

C#CCC[C@](C)(OCC)[C@H]1C[C@H](C(C)=O)O[C@]1(Cl)C(F)(F)F

{"conformer": "1", "shape": "C2-C3-C4-C5 177°; C3-C4-C5-C6 66°; C4-C5-O7-C8 -60°; C5-O7-C8-C9 168°; C4-C5-C10-C11 174°", "energy_above_the_lowest_kcal_per_mol": 0.00}
{"conformer": "2", "shape": "C2-C3-C4-C5 175°; C3-C4-C5-C6 65°; C4-C5-O7-C8 -59°; C5-O7-C8-C9 170°; C4-C5-C10-C11 173°", "energy_above_the_lowest_kcal_per_mol": 0.02}
{"conformer": "3", "shape": "C2-C3-C4-C5 -180°; C3-C4-C5-C6 167°; C4-C5-O7-C8 65°; C5-O7-C8-C9 -174°; C4-C5-C10-C11 -173°", "energy_above_the_lowest_kcal_per_mol": 0.09}
{"conformer": "4", "shape": "C2-C3-C4-C5 -85°; C3-C4-C5-C6 60°; C4-C5-O7-C8 -59°; C5-O7-C8-C9 174°; C4-C5-C10-C11 173°", "energy_above_the_lowest_kcal_per_mol": 1.32}
{"conformer": "5", "shape": "C2-C3-C4-C5 -74°; C3-C4-C5-C6 -55°; C4-C5-O7-C8 85°; C5-O7-C8-C9 -173°; C4-C5-C10-C11 67°", "energy_above_the_lowest_kcal_per_mol": 1.70}

C#CCC[C@](C)(OCC)[C@H]1C[C@@H](C(C)=O)O[C@@]1(Cl)C(F)(F)F

{"conformer": "1", "shape": "C2-C3-C4-C5 173°; C3-C4-C5-C6 -72°; C4-C5-O7-C8 62°; C5-O7-C8-C9 179°; C4-C5-C10-C11 55°", "energy_above_the_lowest_kcal_per_mol": 0.00}
{"conformer": "2", "shape": "C2-C3-C4-C5 176°; C3-C4-C5-C6 68°; C4-C5-O7-C8 -61°; C5-O7-C8-C9 170°; C4-C5-C10-C11 173°", "energy_above_the_lowest_kcal_per_mol": 0.27}
{"conformer": "3", "shape": "C2-C3-C4-C5 -176°; C3-C4-C5-C6 166°; C4-C5-O7-C8 63°; C5-O7-C8-C9 112°; C4-C5-C10-C11 176°", "energy_above_the_lowest_kcal_per_mol": 1.08}
{"conformer": "4", "shape": "C2-C3-C4-C5 -77°; C3-C4-C5-C6 -59°; C4-C5-O7-C8 71°; C5-O7-C8-C9 -130°; C4-C5-C10-C11 58°", "energy_above_the_lowest_kcal_per_mol": 1.16}
{"conformer": "5", "shape": "C2-C3-C4-C5 -72°; C3-C4-C5-C6 76°; C4-C5-O7-C8 98°; C5-O7-C8-C9 -175°; C4-C5-C10-C11 60°", "energy_above_the_lowest_kcal_per_mol": 1.50}

C#CCC[C@](C)(OCC)[C@@H]1C[C@H](C(C)=O)O[C@]1(Cl)C(F)(F)F

{"conformer": "1", "shape": "C2-C3-C4-C5 180°; C3-C4-C5-C6 -57°; C4-C5-O7-C8 51°; C5-O7-C8-C9 169°; C4-C5-C10-C11 -177°", "energy_above_the_lowest_kcal_per_mol": 0.00}
{"conformer": "2", "shape": "C2-C3-C4-C5 172°; C3-C4-C5-C6 55°; C4-C5-O7-C8 162°; C5-O7-C8-C9 172°; C4-C5-C10-C11 53°", "energy_above_the_lowest_kcal_per_mol": 1.09}
{"conformer": "3", "shape": "C2-C3-C4-C5 -68°; C3-C4-C5-C6 -48°; C4-C5-O7-C8 78°; C5-O7-C8-C9 -154°; C4-C5-C10-C11 -174°", "energy_above_the_lowest_kcal_per_mol": 1.50}

C=Cc1ccc(CO)nc1

{"conformer": "1", "shape": "C1-C2-C3-C4 2°; C5-C6-C7-O8 -177°; C6-C7-O8-H18 -4°; hydrogen bond O8-H···N9 1.98 Å", "energy_above_the_lowest_kcal_per_mol": 0.00}
{"conformer": "2", "shape": "C1-C2-C3-C4 4°; C5-C6-C7-O8 18°; C6-C7-O8-H18 71°", "energy_above_the_lowest_kcal_per_mol": 2.12}
{"conformer": "3", "shape": "C1-C2-C3-C4 -2°; C5-C6-C7-O8 1°; C6-C7-O8-H18 179°", "energy_above_the_lowest_kcal_per_mol": 2.13}